# Proton affinities (calculated, gas phase, 298.15 K, ±2 kJ/mol)

## NCc1cc(C(F)(F)F)on1

| ion formed | atom | proton affinity (kJ/mol) |
| --- | --- | --- |
| [NH3+]Cc1cc(C(F)(F)F)on1 | N | 883 |
| NCc1cc(C(F)(F)F)o[nH+]1 | N | 858 |

## CC(=N)c1ccc(N)cc1

| ion formed | atom | proton affinity (kJ/mol) |
| --- | --- | --- |
| CC(=[NH2+])c1ccc(N)cc1 | N | 1001 |
| CC(=N)c1ccc([NH3+])cc1 | N | 879 |

## NC=CC=CCF

| ion formed | atom | proton affinity (kJ/mol) |
| --- | --- | --- |
| [NH3+]C=CC=CCF | N | 871 |

## NC(=O)c1cccc(OC[N+](=O)[O-])c1

| ion formed | atom | proton affinity (kJ/mol) |
| --- | --- | --- |
| NC(=[OH+])c1cccc(OC[N+](=O)[O-])c1 | O | 880 |
| NC(=O)c1cccc([OH+]C[N+](=O)[O-])c1 | O | 743 |